# Conformers of C=CC[C@@H](Br)C[SiH3] (computed, isolated molecules, atoms numbered as in the SMILES, hydrogens last, ±0.4 kJ/mol)

| conformer | shape | relative energy (kJ/mol) |
| --- | --- | --- |
| 1 | C1-C2-C3-C4 -121°; C2-C3-C4-Br5 -67°; C3-C4-C6-Si7 65° | 0.00 |
| 2 | C1-C2-C3-C4 114°; C2-C3-C4-Br5 171°; C3-C4-C6-Si7 178° | 1.63 |
| 3 | C1-C2-C3-C4 113°; C2-C3-C4-Br5 63°; C3-C4-C6-Si7 -180° | 1.79 |
| 4 | C1-C2-C3-C4 119°; C2-C3-C4-Br5 63°; C3-C4-C6-Si7 70° | 2.10 |
| 5 | C1-C2-C3-C4 118°; C2-C3-C4-Br5 175°; C3-C4-C6-Si7 -65° | 3.14 |